Enthalpies of isomers, computed (isolated molecules, 298.15 K, from a machine-learned potential, ±1.3 kJ/mol)

C10H11NO2S

isomer	relative enthalpy (kJ/mol)
O=[N+]([O-])[C@H]1CCC=C[C@H]1c1cccs1	1.7
O=[N+]([O-])[C@H]1CCC=C[C@@H]1c1cccs1	0.0

C12H23N7O

isomer	relative enthalpy (kJ/mol)
CNCN(c1cn(CCO)nn1)[C@]12CCN[C@@H]1CNC2	56.5
CNCN(c1cn(CCO)nn1)[C@]12CCN[C@H]1CNC2	0.0

C7H12N2

isomer	relative enthalpy (kJ/mol)
C#CC/N=C/CN(C)C	225.0
C#CCCN(C)/C=C\N	191.8
C#C[C@]1(C)NCC[C@@H]1N	113.9
NC/N=C/C=C/C1CC1	112.6
C1CC(C2=NNCC2)C1	105.5
CC(C)C/N=C/CC#N	0.0